Bond dissociation enthalpy by substituent, calculated (isolated molecules, 298.15 K, machine-learned potential, ±3 kJ/mol)

substituent,molecule,product,bond dissociation enthalpy (kJ/mol)
dimethylamino,CN(C)c1ccnc(CO)n1,CN(C)c1[c]cnc(CO)n1 + [H],472.8
phenyl,OCc1nccc(-c2ccccc2)n1,OCc1nc[c]c(-c2ccccc2)n1 + [H],475.1
tert-butyl,CC(C)(C)c1ccnc(CO)n1,CC(C)(C)c1[c]cnc(CO)n1 + [H],476.3
ethyl,CCc1ccnc(CO)n1,CCc1[c]cnc(CO)n1 + [H],479.9
isopropyl,CC(C)c1ccnc(CO)n1,CC(C)c1[c]cnc(CO)n1 + [H],480.1
amino,Nc1ccnc(CO)n1,Nc1[c]cnc(CO)n1 + [H],480.3
cyclopropyl,OCc1nccc(C2CC2)n1,OCc1nc[c]c(C2CC2)n1 + [H],480.5
vinyl,C=Cc1ccnc(CO)n1,C=Cc1[c]cnc(CO)n1 + [H],480.6
aminomethyl,NCc1ccnc(CO)n1,NCc1[c]cnc(CO)n1 + [H],481.3
acetoxy,CC(=O)Oc1ccnc(CO)n1,CC(=O)Oc1[c]cnc(CO)n1 + [H],481.4
H,OCc1ncccn1,OCc1nc[c]cn1 + [H],481.6
benzyl,OCc1nccc(Cc2ccccc2)n1,OCc1nc[c]c(Cc2ccccc2)n1 + [H],482.0
hydroxymethyl,OCc1ccnc(CO)n1,OCc1[c]cnc(CO)n1 + [H],482.1
methylthio,CSc1ccnc(CO)n1,CSc1[c]cnc(CO)n1 + [H],482.8
mercapto,OCc1nccc(S)n1,OCc1nc[c]c(S)n1 + [H],483.1
acetamido,CC(=O)Nc1ccnc(CO)n1,CC(=O)Nc1[c]cnc(CO)n1 + [H],484.4
ethynyl,C#Cc1ccnc(CO)n1,C#Cc1[c]cnc(CO)n1 + [H],484.8
bromo,OCc1nccc(Br)n1,OCc1nc[c]c(Br)n1 + [H],486.4
chloro,OCc1nccc(Cl)n1,OCc1nc[c]c(Cl)n1 + [H],487.4
methoxy,COc1ccnc(CO)n1,COc1[c]cnc(CO)n1 + [H],487.4
trifluoromethyl,OCc1nccc(C(F)(F)F)n1,OCc1nc[c]c(C(F)(F)F)n1 + [H],487.6
cyano,N#Cc1ccnc(CO)n1,N#Cc1[c]cnc(CO)n1 + [H],487.8
hydroxy,OCc1nccc(O)n1,OCc1nc[c]c(O)n1 + [H],488.4
methoxycarbonyl,COC(=O)c1ccnc(CO)n1,COC(=O)c1[c]cnc(CO)n1 + [H],488.9
acetyl,CC(=O)c1ccnc(CO)n1,CC(=O)c1[c]cnc(CO)n1 + [H],489.5
formyl,O=Cc1ccnc(CO)n1,O=Cc1[c]cnc(CO)n1 + [H],489.7
fluoro,OCc1nccc(F)n1,OCc1nc[c]c(F)n1 + [H],489.8
carbamoyl,NC(=O)c1ccnc(CO)n1,NC(=O)c1[c]cnc(CO)n1 + [H],491.8
nitro,O=[N+]([O-])c1ccnc(CO)n1,O=[N+]([O-])c1[c]cnc(CO)n1 + [H],491.9
methylsulfonyl,CS(=O)(=O)c1ccnc(CO)n1,CS(=O)(=O)c1[c]cnc(CO)n1 + [H],492.5
carboxy,O=C(O)c1ccnc(CO)n1,O=C(O)c1[c]cnc(CO)n1 + [H],492.8

substituent,molecule,product,bond dissociation enthalpy (kJ/mol)
4-nitrophenyl,CSCC(=O)C(=O)Cc1ccc([N+](=O)[O-])cc1,CSCC(=O)[C]=O + [CH2]c1ccc([N+](=O)[O-])cc1,301.7
4-methoxyphenyl,COc1ccc(CC(=O)C(=O)CSC)cc1,[CH2]c1ccc(OC)cc1 + CSCC(=O)[C]=O,305.7
4-(trifluoromethyl)phenyl,CSCC(=O)C(=O)Cc1ccc(C(F)(F)F)cc1,CSCC(=O)[C]=O + [CH2]c1ccc(C(F)(F)F)cc1,306.2
dimethylamino,CSCC(=O)C(=O)CN(C)C,CSCC(=O)[C]=O + [CH2]N(C)C,314.7
amino,CSCC(=O)C(=O)CN,CSCC(=O)[C]=O + [CH2]N,321.7
H,CSCC(=O)C(C)=O,CSCC(=O)[C]=O + [CH3],354.1

substituent,molecule,product,bond dissociation enthalpy (kJ/mol)
dimethylamino,CN(C)c1ccc2ccc(C3CC3)nc2c1,CN(C)c1[c]cc2ccc(C3CC3)nc2c1 + [H],464.5
tert-butyl,CC(C)(C)c1ccc2ccc(C3CC3)nc2c1,CC(C)(C)c1[c]cc2ccc(C3CC3)nc2c1 + [H],467.0
carbamoyl,NC(=O)c1ccc2ccc(C3CC3)nc2c1,NC(=O)c1[c]cc2ccc(C3CC3)nc2c1 + [H],469.4
isopropyl,CC(C)c1ccc2ccc(C3CC3)nc2c1,CC(C)c1[c]cc2ccc(C3CC3)nc2c1 + [H],469.7
vinyl,C=Cc1ccc2ccc(C3CC3)nc2c1,C=Cc1[c]cc2ccc(C3CC3)nc2c1 + [H],470.5
ethyl,CCc1ccc2ccc(C3CC3)nc2c1,CCc1[c]cc2ccc(C3CC3)nc2c1 + [H],471.8
methyl,Cc1ccc2ccc(C3CC3)nc2c1,Cc1[c]cc2ccc(C3CC3)nc2c1 + [H],472.2
aminomethyl,NCc1ccc2ccc(C3CC3)nc2c1,NCc1[c]cc2ccc(C3CC3)nc2c1 + [H],472.4
cyclopropyl,c1cc2ccc(C3CC3)nc2cc1C1CC1,[c]1cc2ccc(C3CC3)nc2cc1C1CC1 + [H],473.0
H,c1ccc2nc(C3CC3)ccc2c1,[c]1ccc2nc(C3CC3)ccc2c1 + [H],473.1
amino,Nc1ccc2ccc(C3CC3)nc2c1,Nc1[c]cc2ccc(C3CC3)nc2c1 + [H],474.4
mercapto,Sc1ccc2ccc(C3CC3)nc2c1,Sc1[c]cc2ccc(C3CC3)nc2c1 + [H],474.4
acetyl,CC(=O)c1ccc2ccc(C3CC3)nc2c1,CC(=O)c1[c]cc2ccc(C3CC3)nc2c1 + [H],474.7
acetamido,CC(=O)Nc1ccc2ccc(C3CC3)nc2c1,CC(=O)Nc1[c]cc2ccc(C3CC3)nc2c1 + [H],474.8
methylthio,CSc1ccc2ccc(C3CC3)nc2c1,CSc1[c]cc2ccc(C3CC3)nc2c1 + [H],475.6
hydroxymethyl,OCc1ccc2ccc(C3CC3)nc2c1,OCc1[c]cc2ccc(C3CC3)nc2c1 + [H],476.1
ethynyl,C#Cc1ccc2ccc(C3CC3)nc2c1,C#Cc1[c]cc2ccc(C3CC3)nc2c1 + [H],478.3
hydroxy,Oc1ccc2ccc(C3CC3)nc2c1,Oc1[c]cc2ccc(C3CC3)nc2c1 + [H],478.4
acetoxy,CC(=O)Oc1ccc2ccc(C3CC3)nc2c1,CC(=O)Oc1[c]cc2ccc(C3CC3)nc2c1 + [H],478.6
bromo,Brc1ccc2ccc(C3CC3)nc2c1,Brc1[c]cc2ccc(C3CC3)nc2c1 + [H],478.8
methoxycarbonyl,COC(=O)c1ccc2ccc(C3CC3)nc2c1,COC(=O)c1[c]cc2ccc(C3CC3)nc2c1 + [H],478.9
trifluoromethyl,FC(F)(F)c1ccc2ccc(C3CC3)nc2c1,FC(F)(F)c1[c]cc2ccc(C3CC3)nc2c1 + [H],479.2
methoxy,COc1ccc2ccc(C3CC3)nc2c1,COc1[c]cc2ccc(C3CC3)nc2c1 + [H],479.4
carboxy,O=C(O)c1ccc2ccc(C3CC3)nc2c1,O=C(O)c1[c]cc2ccc(C3CC3)nc2c1 + [H],479.8
methylsulfonyl,CS(=O)(=O)c1ccc2ccc(C3CC3)nc2c1,CS(=O)(=O)c1[c]cc2ccc(C3CC3)nc2c1 + [H],480.3
chloro,Clc1ccc2ccc(C3CC3)nc2c1,Clc1[c]cc2ccc(C3CC3)nc2c1 + [H],480.5
cyano,N#Cc1ccc2ccc(C3CC3)nc2c1,N#Cc1[c]cc2ccc(C3CC3)nc2c1 + [H],480.9
formyl,O=Cc1ccc2ccc(C3CC3)nc2c1,O=Cc1[c]cc2ccc(C3CC3)nc2c1 + [H],481.1
fluoro,Fc1ccc2ccc(C3CC3)nc2c1,Fc1[c]cc2ccc(C3CC3)nc2c1 + [H],483.1
nitro,O=[N+]([O-])c1ccc2ccc(C3CC3)nc2c1,O=[N+]([O-])c1[c]cc2ccc(C3CC3)nc2c1 + [H],484.8